Bond lengths and angles of Cc1cc(F)cc(CO)c1 (calculated, gas phase, atoms numbered as in the SMILES, hydrogens last)

{"bond": "C1-C2", "length_angstrom": 1.503}
{"bond": "C2:C3", "length_angstrom": 1.396}
{"bond": "C3:C4", "length_angstrom": 1.380}
{"bond": "C4-F5", "length_angstrom": 1.344}
{"bond": "C4:C6", "length_angstrom": 1.383}
{"bond": "C6:C7", "length_angstrom": 1.391}
{"bond": "C7-C8", "length_angstrom": 1.508}
{"bond": "C8-O9", "length_angstrom": 1.417}
{"bond": "C7:C10", "length_angstrom": 1.395}
{"bond": "C10:C2", "length_angstrom": 1.393}
{"bond": "C1-H11", "length_angstrom": 1.090}
{"bond": "C1-H12", "length_angstrom": 1.088}
{"bond": "C1-H13", "length_angstrom": 1.089}
{"bond": "C3-H14", "length_angstrom": 1.081}
{"bond": "C6-H15", "length_angstrom": 1.081}
{"bond": "C8-H16", "length_angstrom": 1.093}
{"bond": "C8-H17", "length_angstrom": 1.089}
{"bond": "O9-H18", "length_angstrom": 0.959}
{"bond": "C10-H19", "length_angstrom": 1.082}

{"angle": "C1-C2-C3", "value_degrees": 120.1}
{"angle": "C1-C2-C10", "value_degrees": 120.9}
{"angle": "C3-C2-C10", "value_degrees": 119.0}
{"angle": "C2-C3-C4", "value_degrees": 119.0}
{"angle": "C3-C4-F5", "value_degrees": 118.7}
{"angle": "C3-C4-C6", "value_degrees": 122.7}
{"angle": "F5-C4-C6", "value_degrees": 118.6}
{"angle": "C4-C6-C7", "value_degrees": 118.4}
{"angle": "C6-C7-C8", "value_degrees": 119.9}
{"angle": "C6-C7-C10", "value_degrees": 119.7}
{"angle": "C8-C7-C10", "value_degrees": 120.4}
{"angle": "C7-C8-O9", "value_degrees": 113.3}
{"angle": "C7-C10-C2", "value_degrees": 121.2}